Distorted molecules, calculated positions (Å) and forces (eV/Å, ±0.009). Atoms in the order of the SMILES, hydrogens last

O=C1C[C@@H](c2ccc([N+](=O)[O-])cc2)C(=O)O1:

Energy above the relaxed shape: 10.404 eV

{"atoms": ["O", "C", "C", "C", "C", "C", "C", "C", "N", "O", "O", "C", "C", "C", "O", "O", "H", "H", "H", "H", "H", "H", "H"],
 "positions": [[1.504, -2.165, 4.012], [1.096, -2.099, 2.723], [0.085, -1.203, 2.411], [0.214, -1.557, 0.952], [-0.311, -0.493, -0.093], [0.857, 0.718, -0.294], [0.49, 1.654, -1.32], [-0.615, 2.02, -1.65], [-0.953, 2.981, -2.573], [-0.095, 3.781, -2.936], [-2.132, 3.08, -2.951], [-1.747, 0.933, -1.618], [-1.501, -0.132, -0.606], [1.58, -2.311, 0.63], [2.092, -2.419, -0.323], [2.178, -2.352, 1.763], [-0.886, -1.316, 2.699], [0.398, 0.126, 2.425], [-0.621, -2.286, 0.482], [1.82, 0.429, 0.185], [1.3, 2.374, -1.387], [-2.724, 0.917, -2.115], [-2.029, -0.886, -0.607]],
 "forces": [[-2.238, -0.902, -6.712], [8.343, -0.37, 11.708], [1.144, 4.708, -4.992], [-5.414, -1.18, -6.456], [8.108, 5.81, 1.959], [-4.328, -4.588, -0.938], [13.821, -1.691, 7.066], [-15.047, -4.022, -3.709], [-1.022, 3.772, -2.132], [0.442, -0.29, 0.108], [0.72, -0.39, 0.325], [2.697, 0.207, 3.786], [3.789, 6.501, -3.374], [-7.078, 5.321, 7.084], [5.236, -2.347, -11.748], [-1.447, -1.039, 5.586], [-2.162, -0.455, 1.54], [-0.566, -4.118, 0.517], [1.439, 0.203, 2.113], [-0.542, 1.03, -0.996], [0.115, 0.19, -0.864], [0.763, 0.544, 0.177], [-6.776, -6.896, -0.046]]}

C[C@@H](O[N+](=O)[O-])[N+](=O)[O-]:

Energy above the relaxed shape: 0.220 eV

{"atoms": ["C", "C", "O", "N", "O", "O", "N", "O", "O", "H", "H", "H", "H"],
 "positions": [[0.456, -1.578, 0.51], [0.262, -0.168, -0.14], [-1.108, -0.095, -0.451], [-1.351, 1.053, -1.28], [-0.435, 1.75, -1.632], [-2.53, 1.165, -1.514], [0.671, 0.918, 0.891], [1.846, 0.989, 1.096], [-0.266, 1.545, 1.382], [-0.2, -1.633, 1.396], [1.481, -1.641, 0.827], [0.261, -2.32, -0.195], [0.938, -0.015, -0.994]],
 "forces": [[-0.116, 2.686, 1.148], [0.431, -1.541, 0.608], [1.388, 0.709, -0.28], [-1.815, 0.615, -0.454], [0.031, -0.595, 0.345], [0.892, -0.108, 0.123], [-2.647, -0.754, -0.9], [1.03, 0.452, 0.512], [1.186, -0.096, 0.023], [0.234, -0.196, -0.526], [0.382, -0.086, 0.157], [-0.508, -1.146, -1.048], [-0.49, 0.06, 0.292]]}

CC(=O)CCOCC(C)C:

Energy above the relaxed shape: 6.957 eV

{"atoms": ["C", "C", "O", "C", "C", "O", "C", "C", "C", "C", "H", "H", "H", "H", "H", "H", "H", "H", "H", "H", "H", "H", "H", "H", "H", "H"],
 "positions": [[-0.44, 2.231, -2.057], [0.16, 0.815, -2.628], [1.313, 0.744, -2.92], [-0.463, -0.261, -2.59], [-0.268, -1.277, -1.406], [-0.448, -0.628, -0.336], [-0.026, -1.123, 0.734], [-0.042, -0.422, 2.131], [0.359, -1.277, 3.353], [0.625, 0.979, 2.147], [0.352, 2.954, -2.364], [-0.826, 2.27, -1.145], [-1.38, 2.557, -2.858], [-0.458, -0.876, -3.528], [-1.734, -0.066, -2.642], [-0.855, -2.134, -1.497], [0.776, -1.361, -1.567], [1.067, -1.278, 0.74], [-0.457, -2.061, 0.897], [-1.119, -0.114, 2.173], [0.205, -0.686, 4.11], [-0.119, -2.126, 3.099], [1.305, -1.367, 3.239], [0.366, 1.536, 3.004], [1.644, 0.818, 1.829], [0.443, 1.411, 1.133]],
 "forces": [[0.454, -0.176, -8.595], [4.951, 12.287, 2.395], [3.037, 1.118, -1.028], [-14.305, -13.088, -1.287], [2.176, 1.143, -6.014], [-4.297, 7.691, 0.837], [5.251, -2.712, 7.531], [-3.164, 3.067, -0.961], [-3.182, 1.35, -5.714], [0.338, -2.186, -3.848], [-0.591, -0.383, 1.013], [-1.22, -0.105, 3.929], [2.37, -1.069, 2.229], [0.853, 0.543, 0.69], [3.059, -0.229, 0.547], [-0.789, -1.666, -0.487], [1.545, -1.686, 0.09], [0.447, -0.64, -0.928], [-0.739, -2.053, 0.547], [0.286, -0.556, 0.755], [-1.599, 2.197, 4.634], [-1.75, -3.222, 0.919], [6.554, -1.159, -0.427], [0.236, 0.843, 0.578], [1.321, 0.049, 1.555], [-1.243, 0.644, 1.04]]}

C=C(/C=C/CC#N)c1ccco1:

Energy above the relaxed shape: 0.556 eV

{"atoms": ["C", "C", "C", "C", "C", "C", "N", "C", "C", "C", "C", "O", "H", "H", "H", "H", "H", "H", "H", "H", "H"],
 "positions": [[0.414, 2.274, -0.315], [0.164, 0.899, -0.339], [0.648, -0.014, 0.738], [0.665, 0.33, 1.982], [1.177, -0.525, 3.134], [1.619, -1.872, 2.634], [1.936, -2.874, 2.261], [-0.597, 0.298, -1.408], [-1.078, -1.024, -1.53], [-1.794, -1.0, -2.795], [-1.71, 0.257, -3.256], [-0.997, 1.069, -2.445], [-0.003, 2.873, -1.096], [1.05, 2.691, 0.426], [0.953, -0.981, 0.407], [0.278, 1.325, 2.358], [0.398, -0.702, 3.846], [2.057, -0.064, 3.614], [-0.965, -1.775, -0.85], [-2.316, -1.809, -3.287], [-2.03, 0.736, -4.199]],
 "forces": [[-0.64, -3.051, -0.362], [0.61, 2.315, 0.529], [-0.597, 0.536, -2.963], [-0.161, 1.624, 3.824], [1.037, -0.964, -1.459], [-1.808, 5.724, 2.316], [1.536, -4.848, -1.849], [-0.494, -1.913, 0.748], [-0.062, 4.037, -2.519], [0.063, -0.868, 0.863], [-0.368, 1.053, -1.799], [0.214, -0.364, 0.23], [-0.037, 0.373, -0.189], [0.28, 0.307, 0.437], [0.298, -0.602, 0.002], [0.452, -1.173, -0.815], [-0.348, 0.084, 0.579], [-0.529, -0.072, -0.061], [0.299, -1.802, 1.469], [0.139, 0.126, 0.142], [0.116, -0.519, 0.881]]}

O=C(CO)C[C@@H](O)C1CC1:

Energy above the relaxed shape: 0.930 eV

{"atoms": ["O", "C", "C", "O", "C", "C", "O", "C", "C", "C", "H", "H", "H", "H", "H", "H", "H", "H", "H", "H", "H", "H"],
 "positions": [[2.475, -0.498, 0.216], [1.882, 0.302, -0.523], [2.537, 1.103, -1.452], [3.972, 0.817, -1.529], [0.403, 0.599, -0.238], [-0.286, -0.332, 0.646], [0.216, -0.454, 1.932], [-1.771, -0.035, 0.762], [-2.74, -1.193, 1.153], [-2.775, -0.646, -0.23], [2.407, 2.179, -1.178], [2.103, 0.978, -2.438], [4.065, 0.1, -0.873], [0.281, 1.661, 0.265], [-0.094, 0.662, -1.251], [-0.227, -1.328, 0.249], [1.155, -0.655, 1.859], [-1.994, 0.91, 1.188], [-3.512, -0.858, 1.765], [-2.323, -2.155, 1.324], [-2.38, -1.26, -1.084], [-3.508, 0.049, -0.605]],
 "forces": [[-0.251, 0.528, -1.224], [-2.138, -2.054, 4.916], [3.632, 2.322, -2.621], [-1.704, -0.135, 0.453], [0.445, 3.104, -1.361], [-2.082, -2.022, 0.258], [0.79, 0.751, 1.261], [-0.165, -2.115, -0.528], [1.2, 1.641, -1.069], [1.488, 0.15, -1.325], [-0.026, -0.719, -0.123], [-0.114, 0.015, -0.259], [0.189, 0.323, -0.291], [0.61, -1.723, -1.174], [0.163, -0.002, 1.117], [-0.01, -0.711, -0.883], [-0.063, -0.004, -0.04], [-0.34, 0.734, 0.202], [-1.109, 0.055, 1.091], [0.197, -0.525, 0.085], [-0.168, 0.548, 1.136], [-0.545, -0.161, 0.381]]}

CO/C(CC(F)(F)F)=N/CC(=O)O:

Energy above the relaxed shape: 0.406 eV

{"atoms": ["C", "O", "C", "C", "C", "F", "F", "F", "N", "C", "C", "O", "O", "H", "H", "H", "H", "H", "H", "H", "H"],
 "positions": [[-0.534, -2.603, 1.334], [-0.99, -1.8, 0.245], [-0.336, -0.644, 0.062], [-0.911, 0.091, -1.122], [-0.275, -0.208, -2.405], [1.029, -0.117, -2.451], [-0.481, -1.632, -2.689], [-0.824, 0.355, -3.445], [0.615, -0.307, 0.827], [1.28, 0.956, 0.624], [0.483, 2.115, 1.183], [-0.709, 2.141, 1.325], [1.283, 3.157, 1.473], [-0.639, -2.061, 2.27], [0.511, -2.869, 1.196], [-1.164, -3.486, 1.322], [-0.773, 1.162, -1.023], [-1.977, -0.115, -1.18], [2.244, 0.935, 1.127], [1.48, 1.191, -0.426], [0.706, 3.87, 1.775]],
 "forces": [[-0.006, -0.017, -0.018], [-0.005, 0.143, -0.032], [0.13, -0.233, -0.001], [-0.206, 1.072, 0.737], [-0.523, -5.369, -1.489], [0.65, 0.982, 0.154], [0.154, 1.963, 0.652], [-0.076, 1.181, -0.256], [-0.046, 0.035, -0.048], [0.042, -0.001, 0.025], [0.022, 0.011, 0.024], [-0.039, -0.004, -0.005], [0.013, 0.004, -0.01], [-0.001, 0.009, 0.026], [-0.001, -0.001, -0.007], [0.013, 0.026, -0.004], [-0.21, 0.203, 0.434], [0.101, -0.017, -0.173], [-0.022, 0.007, -0.021], [0.011, 0.009, 0.014], [0.002, -0.002, 0.0]]}

CSc1cc(CF)on1:

Energy above the relaxed shape: 0.290 eV

{"atoms": ["C", "S", "C", "C", "C", "C", "F", "O", "N", "H", "H", "H", "H", "H", "H"],
 "positions": [[2.535, -0.125, -2.074], [0.766, -0.378, -2.297], [0.224, -0.107, -0.668], [-1.134, -0.174, -0.231], [-1.04, 0.103, 1.086], [-2.054, 0.099, 2.127], [-3.3, -0.048, 1.641], [0.232, 0.321, 1.447], [1.047, 0.185, 0.309], [2.733, 0.891, -1.749], [2.927, -0.828, -1.346], [2.984, -0.303, -3.047], [-2.015, -0.391, -0.806], [-2.052, 1.195, 2.612], [-1.854, -0.538, 2.949]],
 "forces": [[0.002, -0.029, -0.019], [0.001, 0.01, 0.025], [-0.02, 0.042, -0.093], [0.139, 0.054, -0.121], [0.398, -0.727, -0.901], [-0.043, 4.524, 1.865], [-0.699, -0.719, -0.576], [-0.094, -0.001, 0.162], [-0.009, 0.031, -0.028], [0.004, 0.016, 0.009], [-0.001, 0.005, -0.008], [-0.002, 0.005, 0.013], [-0.001, -0.021, 0.008], [0.201, -2.113, -0.834], [0.123, -1.076, 0.496]]}

C=C(CO/C=C/Cc1ccccc1)C(=O)OC:

Energy above the relaxed shape: 0.700 eV

{"atoms": ["C", "C", "C", "O", "C", "C", "C", "C", "C", "C", "C", "C", "C", "C", "O", "O", "C", "H", "H", "H", "H", "H", "H", "H", "H", "H", "H", "H", "H", "H", "H", "H", "H"],
 "positions": [[-0.621, -3.266, 2.922], [-0.163, -3.041, 1.689], [0.25, -1.695, 1.176], [0.089, -0.744, 2.207], [0.408, 0.534, 1.881], [0.848, 0.997, 0.709], [1.134, 2.454, 0.497], [0.235, 3.074, -0.549], [-1.152, 3.023, -0.403], [-2.116, 3.59, -1.34], [-1.445, 4.219, -2.477], [-0.066, 4.27, -2.633], [0.767, 3.701, -1.673], [-0.053, -4.196, 0.756], [-0.358, -5.333, 1.009], [0.443, -3.812, -0.434], [0.584, -4.873, -1.386], [-0.717, -2.461, 3.631], [-0.899, -4.27, 3.208], [1.293, -1.717, 0.847], [-0.358, -1.419, 0.31], [0.262, 1.186, 2.732], [0.983, 0.34, -0.139], [1.012, 2.986, 1.444], [2.172, 2.592, 0.19], [-1.576, 2.525, 0.459], [-3.059, 3.55, -1.227], [-2.095, 4.658, -3.22], [0.363, 4.749, -3.502], [1.841, 3.746, -1.799], [0.993, -4.412, -2.277], [-0.383, -5.323, -1.591], [1.257, -5.635, -1.001]],
 "forces": [[0.019, -0.001, -0.058], [-0.017, -0.022, 0.037], [0.005, -0.003, 0.021], [-0.002, -0.012, -0.02], [0.015, 0.007, 0.022], [0.007, -0.009, 0.004], [-0.079, -0.018, 0.027], [-0.311, 0.156, -0.262], [-2.344, 0.526, -0.785], [11.344, 0.441, -1.329], [-2.025, -0.67, 1.268], [-0.253, -0.171, 0.318], [0.014, -0.01, 0.014], [0.007, 0.015, 0.009], [-0.001, -0.01, 0.0], [0.006, 0.001, -0.01], [-0.012, 0.001, 0.015], [-0.002, 0.014, 0.015], [-0.002, -0.007, 0.004], [-0.006, 0.003, -0.004], [-0.002, 0.007, -0.001], [-0.005, 0.005, -0.01], [0.0, -0.001, -0.006], [0.002, -0.002, 0.004], [0.002, 0.01, -0.015], [0.172, -0.093, 0.156], [-6.589, -0.277, 0.792], [0.121, 0.117, -0.206], [-0.076, -0.001, 0.011], [0.01, -0.001, 0.001], [-0.001, 0.0, -0.004], [0.009, 0.0, -0.005], [-0.002, 0.001, -0.003]]}